# Calculated geometry (isolated molecules, Å, at the energy minimum)

## C#C[C@H](N)OC(=O)[C@H]1CN[C@H]2CC[C@@H](C(=O)O)[C@@H]21, C12H16N2O4

34
C#C[C@H](N)OC(=O)[C@H]1CN[C@H]2CC[C@@H](C(=O)O)[C@@H]21 C12H16N2O4
C -0.91 -4.52 0.70
C -0.26 -3.62 1.16
C 0.53 -2.54 1.76
N 0.74 -2.78 3.14
O -0.20 -1.31 1.45
C 0.51 -0.18 1.63
O 1.61 -0.16 2.13
C -0.21 0.99 1.04
C 0.33 2.39 1.47
N 0.71 3.15 0.25
C -0.07 2.49 -0.79
C 0.30 2.51 -2.27
C -0.34 1.19 -2.80
C -0.81 0.37 -1.55
C -0.52 -1.10 -1.65
O 0.57 -1.58 -1.84
O -1.62 -1.85 -1.45
C 0.03 1.02 -0.47
H -1.47 -5.33 0.30
H 1.50 -2.46 1.27
H 1.31 -2.05 3.54
H -0.13 -2.87 3.65
H -1.28 0.89 1.25
H -0.45 2.94 1.99
H 1.19 2.30 2.13
H 1.69 2.99 0.06
H -1.11 2.80 -0.67
H 1.38 2.48 -2.38
H -0.07 3.39 -2.80
H 0.39 0.61 -3.36
H -1.19 1.39 -3.46
H -1.87 0.52 -1.36
H -1.32 -2.77 -1.38
H 1.07 0.72 -0.65

Rotational constants (GHz): 0.649, 0.349, 0.247

## C#C[C@H](N)OC(=O)[C@H]1CN[C@@H]2CC[C@H](C(=O)O)[C@@H]21, C12H16N2O4

34
C#C[C@H](N)OC(=O)[C@H]1CN[C@@H]2CC[C@H](C(=O)O)[C@@H]21 C12H16N2O4
C -3.46 -3.16 -2.22
C -2.32 -2.76 -2.29
C -0.94 -2.29 -2.38
N -0.02 -3.32 -2.05
O -0.87 -1.14 -1.48
C 0.22 -0.38 -1.65
O 1.03 -0.57 -2.53
C 0.29 0.76 -0.67
C -0.58 1.95 -1.09
N -0.54 2.75 0.12
C -0.78 1.84 1.24
C 0.04 2.23 2.47
C 1.38 1.51 2.28
C 0.91 0.15 1.76
C 1.96 -0.79 1.23
O 1.77 -1.62 0.37
O 3.14 -0.65 1.85
C -0.20 0.48 0.76
H -4.46 -3.51 -2.16
H -0.72 -1.93 -3.38
H -0.18 -3.66 -1.11
H 0.93 -2.97 -2.12
H 1.33 1.09 -0.67
H -0.16 2.49 -1.94
H -1.58 1.59 -1.35
H -1.22 3.50 0.10
H -1.84 1.75 1.48
H -0.44 1.87 3.38
H 0.15 3.31 2.55
H 1.97 2.01 1.51
H 1.98 1.44 3.18
H 0.46 -0.39 2.61
H 3.73 -1.31 1.47
H -0.96 -0.30 0.72

Rotational constants (GHz): 0.638, 0.304, 0.250

## CS(=O)(=O)C/N=C/c1ccc([N+](=O)[O-])cc1, C9H10N2O4S

26
CS(=O)(=O)C/N=C/c1ccc([N+](=O)[O-])cc1 C9H10N2O4S
C -2.77 2.75 -0.64
S -2.00 2.28 -2.16
O -2.28 3.28 -3.14
O -2.31 0.91 -2.41
C -0.25 2.38 -1.80
N 0.09 1.52 -0.70
C 0.50 0.36 -1.00
C 0.83 -0.64 0.02
C 1.21 -1.92 -0.38
C 1.52 -2.89 0.57
C 1.45 -2.55 1.91
N 1.78 -3.57 2.91
O 1.71 -3.24 4.09
O 2.09 -4.68 2.51
C 1.07 -1.28 2.34
C 0.76 -0.33 1.39
H -3.84 2.64 -0.80
H -2.51 3.78 -0.41
H -2.42 2.07 0.14
H 0.21 2.11 -2.76
H -0.03 3.42 -1.57
H 0.62 0.04 -2.04
H 1.26 -2.16 -1.43
H 1.82 -3.89 0.29
H 1.03 -1.07 3.39
H 0.46 0.67 1.68

Rotational constants (GHz): 1.659, 0.161, 0.156

## C=C(C)c1cc(C(C)C)n[nH]1, C9H14N2

25
C=C(C)c1cc(C(C)C)n[nH]1 C9H14N2
C -2.08 -0.33 2.56
C -0.74 -0.40 2.49
C 0.09 -0.68 3.71
C -0.04 -0.22 1.23
C -0.47 0.04 -0.06
C 0.70 0.11 -0.84
C 0.82 0.36 -2.31
C 0.11 -0.72 -3.12
C 0.28 1.75 -2.67
N 1.79 -0.09 -0.10
N 1.32 -0.29 1.14
H -2.60 -0.47 3.50
H -2.68 -0.13 1.68
H -0.54 -0.80 4.59
H 0.67 -1.60 3.59
H 0.79 0.13 3.90
H -1.48 0.16 -0.39
H 1.89 0.33 -2.54
H 0.23 -0.55 -4.19
H 0.50 -1.71 -2.88
H -0.96 -0.72 -2.89
H 0.40 1.94 -3.74
H -0.78 1.81 -2.43
H 0.80 2.53 -2.12
H 1.96 -0.47 1.89

Rotational constants (GHz): 2.521, 0.588, 0.532